# Electron affinities of radicals, calculated (gas phase, 298.15 K, ±3 kJ/mol)

radical	anion	electron affinity (kJ/mol)
O=C([CH]C1CC1)Nc1cccc(C(F)(F)F)c1	O=C([CH-]C1CC1)Nc1cccc(C(F)(F)F)c1	189.3
C#CN([NH])c1onnc1N(C)c1cnc2cccnc2c1	C#CN([NH-])c1onnc1N(C)c1cnc2cccnc2c1	199.2
O=C(CC1CC1)[N]c1cccc(C(F)(F)F)c1	O=C(CC1CC1)[N-]c1cccc(C(F)(F)F)c1	297.9
[C]#CN(N)c1onnc1N(C)c1cnc2cccnc2c1	[C-]#CN(N)c1onnc1N(C)c1cnc2cccnc2c1	329.4
C=CC[Si](C)(C)c1cc(S([NH])(=O)=O)cs1	C=CC[Si](C)(C)c1cc(S([NH-])(=O)=O)cs1	334.9